Computed tautomeric equilibria (gas phase, 298.15 K, ±0.02 eV)

tautomer A: tautomer B | ΔH (A to B) (eV) | ΔG (A to B) (eV)
C=C1NC=CC=C1CC: CCc1cccnc1C | -0.921 | -0.940
CCc1ccc[nH]c1=N: CCc1cccnc1N | -0.629 | -0.619
C=C(O)Nc1ncccc1CC: CCc1cccnc1NC(C)=O | -0.752 | -0.766
C=C(O)N=c1[nH]cccc1CC: CCc1cccnc1NC(C)=O | -1.272 | -1.286
CCc1cccnc1N=C(C)O: CCc1cccnc1NC(C)=O | -0.060 | -0.070
CCc1ccc[nH]c1=NC(C)=O: CCc1cccnc1NC(C)=O | -0.120 | -0.115
CC=C1NC=CC=C1C(=O)OC: CCc1ncccc1C(=O)OC | -0.895 | -0.870
CC=c1ncccc1=C(O)OC: CCc1ncccc1C(=O)OC | -1.892 | -1.873
CC=C1N=CC=CC1C(=O)OC: CCc1ncccc1C(=O)OC | -1.313 | -1.277
CC=c1ncccc1=CO: CCc1ncccc1C=O | -1.212 | -1.227
CC=C1N=CC=CC1C=O: CCc1ncccc1C=O | -1.324 | -1.299
CC=C1NC=CC=C1C=O: CCc1ncccc1C=O | -0.784 | -0.783
CC=C1NC=CC=C1Cc1ccccc1: CCc1ncccc1Cc1ccccc1 | -0.875 | -0.847
CC=C1NC=CC=C1F: CCc1ncccc1F | -0.905 | -0.888